**Torsional profiles of C/N=C/OC (computed, gas phase, the rest relaxed at each angle, atoms numbered as in the SMILES, hydrogens last, ±0.004 eV)**

N2-C3-O4-C5 angle (degrees): relative energy (eV)
0: 0.000
60: 0.320
120: 0.356
180: 0.242
240: 0.356
300: 0.320